A distorted molecule, calculated positions (Å) and forces (kcal/mol/Å, ±0.2). Atoms in the order of the SMILES, hydrogens last

N#Cc1ccc(CSCOC(F)(F)F)cc1:

Energy above the relaxed shape: 91.9 kcal/mol

{"atoms": ["N", "C", "C", "C", "C", "C", "C", "S", "C", "O", "C", "F", "F", "F", "C", "C", "H", "H", "H", "H", "H", "H", "H", "H"],
 "positions": [[3.139, -3.346, -2.646], [2.57, -2.588, -1.906], [1.784, -2.032, -0.994], [0.419, -2.076, -0.91], [-0.311, -1.316, 0.093], [0.321, -0.517, 1.097], [-0.387, 0.316, 1.968], [-0.113, 2.051, 1.862], [-0.794, 2.137, 0.102], [-2.246, 1.897, 0.164], [-2.744, 1.984, -1.135], [-3.887, 1.803, -1.038], [-2.134, 0.816, -1.84], [-2.417, 3.088, -1.735], [1.794, -0.636, 1.196], [2.506, -1.372, 0.241], [-0.011, -2.457, -1.718], [-1.385, -1.09, 0.195], [0.038, 0.024, 3.158], [-1.499, -0.039, 2.018], [-0.536, 3.193, -0.132], [-0.15, 1.505, -0.439], [2.222, -0.127, 2.03], [3.582, -1.344, 0.311]],
 "forces": [[-34.4, 64.6, 49.1], [84.4, -121.4, -123.9], [-3.1, 91.2, 175.3], [13.3, 68.1, 72.5], [18.8, 34.5, 28.0], [90.3, -89.2, -87.5], [-50.1, -30.6, 144.9], [-22.4, 6.8, -40.0], [0.0, 61.1, 78.8], [63.1, 15.1, -38.9], [228.5, -55.7, 34.6], [-234.0, -29.5, -11.9], [-27.0, 61.9, 12.8], [6.3, 7.6, -21.2], [-47.7, -22.3, -42.7], [-45.5, 7.4, -30.0], [-56.8, -41.1, -67.5], [6.1, -25.2, -26.2], [-28.9, 20.6, -71.3], [39.5, 27.0, -2.8], [-15.8, -15.6, -6.0], [-4.4, -29.8, -25.1], [17.3, 3.4, 5.4], [2.5, -8.8, -6.2]]}

Bond to hydrogen, length, relaxed length, force on H away from its neighbour:
C4–H17 0.991 1.081 95.4
C5–H18 1.102 1.082 -13.5
C7–H19 1.297 1.091 -79.5
C7–H20 1.168 1.088 -45.9
C9–H21 1.112 1.087 -17.2
C9–H22 1.052 1.088 28.1
C15–H23 1.067 1.082 12.8
C16–H24 1.079 1.081 1.9